Calculated electron affinities of radicals (isolated molecules, 298.15 K, from a machine-learned potential, ±3 kJ/mol)

radical	anion	electron affinity (kJ/mol)
[C]#Cc1nc(SC(N)S)c(NC(C)=O)cc1Cl	[C-]#Cc1nc(SC(N)S)c(NC(C)=O)cc1Cl	358.8
C#Cc1nc(SC(N)[S])c(NC(C)=O)cc1Cl	C#Cc1nc(SC(N)[S-])c(NC(C)=O)cc1Cl	289.9
C#Cc1nc(SC(N)S)c([N]C(C)=O)cc1Cl	C#Cc1nc(SC(N)S)c([N-]C(C)=O)cc1Cl	334.0
C#Cc1nc(SC(N)S)c(NC([CH2])=O)cc1Cl	C#Cc1nc(SC(N)S)c(NC([CH2-])=O)cc1Cl	232.1
[C]#Cc1nc([N+](=O)[O-])nn1C(F)F	[C-]#Cc1nc([N+](=O)[O-])nn1C(F)F	428.7